A distorted molecule, calculated positions (Å), relaxed positions (Å), forces (meV/Å, ±9) and work on the way back, half of force times distance (meV). Atoms in the order of the SMILES, hydrogens last

**Nc1ccc([C@@H]2N[C@@H]2CO)cc1**

atom x y z x0 y0 z0 Fx Fy Fz work
N1 1.417 -2.133 -3.025 1.417 -2.133 -3.025 24 -14 9 0
C2 0.732 -1.464 -2.008 0.732 -1.464 -2.008 2 15 -17 0
C3 0.364 -2.133 -0.839 0.364 -2.133 -0.839 2 -30 2 0
C4 -0.369 -1.481 0.142 -0.369 -1.481 0.142 12 20 12 0
C5 -0.752 -0.147 -0.009 -0.752 -0.147 -0.009 -22 -20 -14 0
C6 -1.506 0.526 1.083 -1.506 0.526 1.083 28 2 -68 0
N7 -1.719 1.975 0.975 -1.719 1.975 0.975 11 -16 23 0
C8 -0.843 1.459 2.034 -0.843 1.459 2.034 53 201 196 0
C9 0.619 1.770 1.887 0.619 1.770 1.887 804 2662 1776 0
O10 1.424 0.735 2.426 1.424 0.735 2.426 -52 274 65 0
C11 -0.390 0.514 -1.180 -0.390 0.514 -1.180 -11 40 27 0
C12 0.341 -0.133 -2.167 0.341 -0.133 -2.167 17 -18 -25 0
H13 1.952 -1.529 -3.627 1.952 -1.529 -3.627 -10 -5 8 0
H14 1.970 -2.911 -2.706 1.970 -2.911 -2.706 -13 18 -12 0
H15 0.647 -3.170 -0.704 0.647 -3.170 -0.704 -4 12 -4 0
H16 -0.648 -2.018 1.040 -0.648 -2.018 1.040 -4 -4 0 0
H17 -2.318 -0.057 1.499 -2.318 -0.057 1.499 -5 -18 22 0
H18 -2.625 2.221 1.355 -2.625 2.221 1.355 26 -2 -11 0
H19 -1.221 1.458 3.050 -1.221 1.458 3.050 11 -8 -37 0
H20 0.844 1.945 0.834 0.844 1.945 0.834 68 164 111 0
H21 0.923 2.854 2.551 0.872 2.673 2.441 -913 -3247 -2019 428
H22 1.287 -0.043 1.878 1.287 -0.043 1.878 -26 -3 -55 0
H23 -0.687 1.546 -1.307 -0.687 1.546 -1.307 3 -18 1 0
H24 0.608 0.395 -3.074 0.608 0.395 -3.074 -3 -4 10 0

Sum of the work: 428 meV. Energy above the relaxed shape: 526 meV